Reaction thermochemistry (computed, gas phase, 298.15 K, from a machine-learned potential, ±0.7 kcal/mol)

reaction,reaction enthalpy (kcal/mol),Gibbs energy of reaction (kcal/mol)
O=C(O)C1CCNCC1 + CN (methylamine) → CNC(=O)C1CCNCC1 + O (water),-6.6,-6.1
O=[N+]([O-])c1cscn1 + O[N+](=O)[O-] (nitric acid) → O=[N+]([O-])c1ncsc1[N+](=O)[O-] + O (water),-14.4,-13.2
COC(=O)c1cccc(NC(=O)CC(N)=O)c1 + O (water) → COC(=O)c1cccc(N)c1 + NC(=O)CC(=O)O,4.0,1.9